Computed conformers (isolated molecules, atoms numbered as in the SMILES, hydrogens last, from a machine-learned potential, ±0.1 kcal/mol)

FC(F)(F)c1ccc([C@@H]2CC[C@H]2C2CCC2)cc1:

conformer: shape | ΔE (kcal/mol)
- 1: F1-C2-C5-C6 67°; C7-C8-C9-C10 44°; C11-C12-C13-C14 178° | 0.00
- 2: F1-C2-C5-C6 144°; C7-C8-C9-C10 50°; C11-C12-C13-C14 -180° | 0.02
- 3: F1-C2-C5-C6 69°; C7-C8-C9-C10 54°; C11-C12-C13-C14 162° | 0.34
- 4: F1-C2-C5-C6 -144°; C7-C8-C9-C10 -48°; C11-C12-C13-C14 53° | 0.89
- 5: F1-C2-C5-C6 151°; C7-C8-C9-C10 102°; C11-C12-C13-C14 -71° | 0.90

COC[C@@H](Br)CCCO:

- 1: C1-O2-C3-C4 -177°; O2-C3-C4-Br5 166°; C3-C4-C6-C7 60°; C4-C6-C7-C8 66°; C6-C7-C8-O9 -62°; hydrogen bond O9-H···O2 1.95 Å | 0.00
- 2: C1-O2-C3-C4 -178°; O2-C3-C4-Br5 176°; C3-C4-C6-C7 -179°; C4-C6-C7-C8 -62°; C6-C7-C8-O9 68° | 0.44
- 3: C1-O2-C3-C4 180°; O2-C3-C4-Br5 174°; C3-C4-C6-C7 174°; C4-C6-C7-C8 -179°; C6-C7-C8-O9 61° | 0.65
- 4: C1-O2-C3-C4 -179°; O2-C3-C4-Br5 174°; C3-C4-C6-C7 173°; C4-C6-C7-C8 -180°; C6-C7-C8-O9 177° | 0.85
- 5: C1-O2-C3-C4 178°; O2-C3-C4-Br5 179°; C3-C4-C6-C7 -53°; C4-C6-C7-C8 -172°; C6-C7-C8-O9 -61° | 0.92